**Tautomers (calculated, isolated molecules, 298.15 K, from a machine-learned potential, ±0.3 kcal/mol)**

tautomer A,tautomer B,ΔH (A to B) (kcal/mol),ΔG (A to B) (kcal/mol),B at equilibrium (%)
C=NC(=O)CS,C=NC(O)C=S,15.8,17.1,<1
C=NC(=O)CS,C=NC(O)=CS,8.1,9.1,<1
C=NC(=O)CS(C)=O,C=NC(O)=CS(C)=O,6.2,6.7,<1